Heats of reaction (computed, isolated molecules, 298.15 K, from a machine-learned potential, ±0.6 kcal/mol):

| reaction | ΔH (kcal/mol) | ΔG (kcal/mol) |
| --- | --- | --- |
| OC(CS)CC1CC1 + methane (C) → CC(O)CS + methylcyclopropane (CC1CC1) | 2.1 | 0.1 |
| OC(CS)CC1CC1 → SC=CCC1CC1 + water (O) | 11.0 | -0.8 |
| C=CCNCCO + hydrogen bromide (Br) → OCCNCCCBr | -17.3 | -6.1 |
| C=CCNCCO + hydrogen chloride (Cl) → CC(Cl)CNCCO | -18.9 | -8.0 |
| NC(=O)C1CCCC1S + water (O) → ammonia (N) + O=C(O)C1CCCC1S | 2.4 | 2.4 |
| NC(=O)C1CCCC1S + chlorine (ClCl) → NC(=O)C1CCC(Cl)C1S + hydrogen chloride (Cl) | -31.5 | -30.5 |
| C1=C(c2cccs2)C1 + water (O) → OC1(c2cccs2)CC1 | -29.5 | -17.6 |
| C1=C(c2cccs2)C1 + chlorine (ClCl) → Clc1ccc(C2=CC2)s1 + hydrogen chloride (Cl) | -25.4 | -25.1 |
| ClCC1C=N1 → C=C1C=N1 + hydrogen chloride (Cl) | 21.2 | 11.2 |
| ClCC1C=N1 + hydrogen ([H][H]) → ClCC1CN1 | -35.8 | -26.4 |
| CSCC=NCSC + chlorine (ClCl) → CSCC=NC(Cl)SC + hydrogen chloride (Cl) | -29.9 | -29.2 |
| CSCC=NCSC + hydrogen peroxide (OO) → CSCC=NCS(C)=O + water (O) | -53.6 | -51.5 |